Relaxed molecules: calculated positions (Å); atoms in no particular order

atom x y z
H1 0.585 -3.820 -0.444
C2 0.740 -1.780 -0.997
O3 1.712 -0.852 -1.192
C4 0.485 1.214 -0.694
C5 -2.400 0.924 1.089
O6 -0.224 2.123 -1.042
H7 -2.615 1.815 0.498
H8 2.251 -3.277 -0.806
O9 -0.409 -1.587 -1.289
O10 -1.566 1.243 2.193
S11 0.805 0.765 0.996
H12 0.583 0.227 -2.566
C13 1.299 -3.010 -0.356
H14 1.472 -2.792 0.697
H15 2.127 0.935 -2.020
C16 1.242 0.382 -1.717
H17 -3.317 0.522 1.503
H18 0.101 2.209 2.734
C19 -0.386 1.874 1.825
H20 -1.932 0.174 0.447
H21 -0.552 2.708 1.139

Bonds of each atom but hydrogen, with their lengths:
C2: O3 1.358, O9 1.201, C13 1.495
O3: C2 1.358, C16 1.421
C4: O6 1.204, S11 1.778, C16 1.520
C5: H7 1.091, O10 1.420, H17 1.083, H20 1.093
O6: C4 1.204
O9: C2 1.201
O10: C5 1.420, C19 1.388
S11: C4 1.778, C19 1.826
C13: H1 1.083, C2 1.495, H8 1.086, H14 1.089
C16: O3 1.421, C4 1.520, H12 1.086, H15 1.087
C19: O10 1.388, S11 1.826, H18 1.084, H21 1.093

Double bonds: C2=O9, C4=O6

SMILES: COCSC(=O)COC(C)=O

Atoms in the order of the SMILES: C5, O10, C19, S11, C4, O6, C16, O3, C2, C13, O9

---

atom x y z
O1 -1.586 -1.086 1.589
H2 0.305 0.244 -2.563
O3 -0.197 0.453 0.699
N4 1.659 -2.831 -1.535
H5 -2.171 0.440 -2.028
C6 -0.179 0.209 3.030
H7 -1.771 1.813 -0.986
H8 -2.680 0.432 -0.339
H9 -0.711 -1.030 -0.637
H10 2.133 -0.059 -0.124
C11 0.570 0.460 -1.528
H12 -0.715 -0.275 3.837
C13 -0.745 -0.233 1.708
H14 -0.193 1.289 3.125
Br15 1.678 -0.335 3.162
C16 1.878 -0.247 -1.166
C17 -1.885 0.730 -1.017
C18 -0.587 0.054 -0.639
H19 0.721 1.537 -1.441
H20 2.695 0.125 -1.782
C21 1.778 -1.694 -1.364

Bonds of each atom but hydrogen, with their lengths:
O1: C13 1.204
O3: C13 1.338, C18 1.450
N4: C21 1.156
C6: H12 1.083, C13 1.504, H14 1.084, Br15 1.940
C11: H2 1.090, C16 1.530, C18 1.515, H19 1.091
C13: O1 1.204, O3 1.338, C6 1.504
Br15: C6 1.940
C16: H10 1.089, C11 1.530, H20 1.089, C21 1.464
C17: H5 1.090, H7 1.089, H8 1.087, C18 1.512
C18: O3 1.450, H9 1.091, C11 1.515, C17 1.512
C21: N4 1.156, C16 1.464

Double bond: O1=C13
Triple bond: N4#C21

SMILES: C[C@@H](CCC#N)OC(=O)CBr

Atoms in the order of the SMILES: C17, C18, C11, C16, C21, N4, O3, C13, O1, C6, Br15